## Tautomeric equilibria (calculated, gas phase, 298.15 K, ±0.02 eV)

{"tautomer_a": "CCC(O)=NCN(C)C", "tautomer_b": "CCC(=O)NCN(C)C", "delta_h_a_to_b_ev": -0.422, "delta_g_a_to_b_ev": -0.454, "b_at_equilibrium": ">99"}
{"tautomer_a": "CC=C(O)NCN(C)C", "tautomer_b": "CCC(=O)NCN(C)C", "delta_h_a_to_b_ev": -0.997, "delta_g_a_to_b_ev": -1.019, "b_at_equilibrium": ">99"}
{"tautomer_a": "CC=C(O)NCN=C(C)O", "tautomer_b": "CCC(=O)NCNC(C)=O", "delta_h_a_to_b_ev": -1.683, "delta_g_a_to_b_ev": -1.710, "b_at_equilibrium": ">99"}
{"tautomer_a": "C=C(O)NCNC(O)=CC", "tautomer_b": "CCC(=O)NCNC(C)=O", "delta_h_a_to_b_ev": -2.199, "delta_g_a_to_b_ev": -2.272, "b_at_equilibrium": ">99"}
{"tautomer_a": "CC=C(O)NCNC(C)=O", "tautomer_b": "CCC(=O)NCNC(C)=O", "delta_h_a_to_b_ev": -1.206, "delta_g_a_to_b_ev": -1.188, "b_at_equilibrium": ">99"}
{"tautomer_a": "C=C(O)NCNC(=O)CC", "tautomer_b": "CCC(=O)NCNC(C)=O", "delta_h_a_to_b_ev": -1.111, "delta_g_a_to_b_ev": -1.141, "b_at_equilibrium": ">99"}
{"tautomer_a": "CC=C(O)NCO", "tautomer_b": "CCC(=O)NCO", "delta_h_a_to_b_ev": -1.126, "delta_g_a_to_b_ev": -1.134, "b_at_equilibrium": ">99"}
{"tautomer_a": "CCC(O)=NCO", "tautomer_b": "CCC(=O)NCO", "delta_h_a_to_b_ev": -0.611, "delta_g_a_to_b_ev": -0.620, "b_at_equilibrium": ">99"}
{"tautomer_a": "CCC(O)=NCSC", "tautomer_b": "CCC(=O)NCSC", "delta_h_a_to_b_ev": -0.550, "delta_g_a_to_b_ev": -0.570, "b_at_equilibrium": ">99"}
{"tautomer_a": "CC=C(O)NCSC", "tautomer_b": "CCC(=O)NCSC", "delta_h_a_to_b_ev": -1.095, "delta_g_a_to_b_ev": -1.112, "b_at_equilibrium": ">99"}
{"tautomer_a": "CC=C(O)NCc1ccccc1", "tautomer_b": "CCC(=O)NCc1ccccc1", "delta_h_a_to_b_ev": -1.089, "delta_g_a_to_b_ev": -1.094, "b_at_equilibrium": ">99"}
{"tautomer_a": "CCC(O)=NCc1ccccc1", "tautomer_b": "CCC(=O)NCc1ccccc1", "delta_h_a_to_b_ev": -0.577, "delta_g_a_to_b_ev": -0.611, "b_at_equilibrium": ">99"}
{"tautomer_a": "CCCC(O)=NC", "tautomer_b": "CCCC(=O)NC", "delta_h_a_to_b_ev": -0.591, "delta_g_a_to_b_ev": -0.618, "b_at_equilibrium": ">99"}
{"tautomer_a": "CCC=C(O)NC", "tautomer_b": "CCCC(=O)NC", "delta_h_a_to_b_ev": -1.084, "delta_g_a_to_b_ev": -1.117, "b_at_equilibrium": ">99"}
{"tautomer_a": "CCC=C(O)NCC", "tautomer_b": "CCCC(=O)NCC", "delta_h_a_to_b_ev": -1.099, "delta_g_a_to_b_ev": -1.097, "b_at_equilibrium": ">99"}
{"tautomer_a": "CCCC(O)=NCC", "tautomer_b": "CCCC(=O)NCC", "delta_h_a_to_b_ev": -0.647, "delta_g_a_to_b_ev": -0.654, "b_at_equilibrium": ">99"}
{"tautomer_a": "CCCC(O)=NCC#N", "tautomer_b": "CCCC(=O)NCC#N", "delta_h_a_to_b_ev": -0.519, "delta_g_a_to_b_ev": -0.547, "b_at_equilibrium": ">99"}
{"tautomer_a": "CCC=C(O)NCC#N", "tautomer_b": "CCCC(=O)NCC#N", "delta_h_a_to_b_ev": -1.045, "delta_g_a_to_b_ev": -1.046, "b_at_equilibrium": ">99"}
{"tautomer_a": "CCCC(O)=NCC(=O)O", "tautomer_b": "CCCC(=O)NCC(=O)O", "delta_h_a_to_b_ev": -0.614, "delta_g_a_to_b_ev": -0.654, "b_at_equilibrium": ">99"}
{"tautomer_a": "CCCC(O)=NC=C(O)O", "tautomer_b": "CCCC(=O)NCC(=O)O", "delta_h_a_to_b_ev": -1.381, "delta_g_a_to_b_ev": -1.404, "b_at_equilibrium": ">99"}
{"tautomer_a": "CCCC(=O)NC=C(O)O", "tautomer_b": "CCCC(=O)NCC(=O)O", "delta_h_a_to_b_ev": -0.836, "delta_g_a_to_b_ev": -0.887, "b_at_equilibrium": ">99"}
{"tautomer_a": "CCC=C(O)NC=C(O)O", "tautomer_b": "CCCC(=O)NCC(=O)O", "delta_h_a_to_b_ev": -2.051, "delta_g_a_to_b_ev": -2.053, "b_at_equilibrium": ">99"}
{"tautomer_a": "CCCC(O)=NCC(=O)OC", "tautomer_b": "CCCC(=O)NCC(=O)OC", "delta_h_a_to_b_ev": -0.599, "delta_g_a_to_b_ev": -0.634, "b_at_equilibrium": ">99"}
{"tautomer_a": "CCCC(O)=NC=C(O)OC", "tautomer_b": "CCCC(=O)NCC(=O)OC", "delta_h_a_to_b_ev": -1.444, "delta_g_a_to_b_ev": -1.493, "b_at_equilibrium": ">99"}
{"tautomer_a": "CCCC(=O)NC=C(O)OC", "tautomer_b": "CCCC(=O)NCC(=O)OC", "delta_h_a_to_b_ev": -0.972, "delta_g_a_to_b_ev": -1.003, "b_at_equilibrium": ">99"}
{"tautomer_a": "CCC=C(O)NC=C(O)OC", "tautomer_b": "CCCC(=O)NCC(=O)OC", "delta_h_a_to_b_ev": -2.235, "delta_g_a_to_b_ev": -2.234, "b_at_equilibrium": ">99"}
{"tautomer_a": "C=C(O)CNC(=O)CCC", "tautomer_b": "CCCC(=O)NCC(C)=O", "delta_h_a_to_b_ev": -0.433, "delta_g_a_to_b_ev": -0.511, "b_at_equilibrium": ">99"}
{"tautomer_a": "CCC=C(O)NC=C(C)O", "tautomer_b": "CCCC(=O)NCC(C)=O", "delta_h_a_to_b_ev": -1.490, "delta_g_a_to_b_ev": -1.540, "b_at_equilibrium": ">99"}
{"tautomer_a": "CCCC(O)=NCC(C)=O", "tautomer_b": "CCCC(=O)NCC(C)=O", "delta_h_a_to_b_ev": -0.612, "delta_g_a_to_b_ev": -0.668, "b_at_equilibrium": ">99"}
{"tautomer_a": "C=C(O)CNC(O)=CCC", "tautomer_b": "CCCC(=O)NCC(C)=O", "delta_h_a_to_b_ev": -1.618, "delta_g_a_to_b_ev": -1.671, "b_at_equilibrium": ">99"}
{"tautomer_a": "CCCC(=O)NC=C(N)O", "tautomer_b": "CCCC(=O)NCC(N)=O", "delta_h_a_to_b_ev": -0.869, "delta_g_a_to_b_ev": -0.895, "b_at_equilibrium": ">99"}
{"tautomer_a": "CCCC(O)=NCC(N)=O", "tautomer_b": "CCCC(=O)NCC(N)=O", "delta_h_a_to_b_ev": -0.558, "delta_g_a_to_b_ev": -0.571, "b_at_equilibrium": ">99"}
{"tautomer_a": "CCC=C(O)NCC(=N)O", "tautomer_b": "CCCC(=O)NCC(N)=O", "delta_h_a_to_b_ev": -1.670, "delta_g_a_to_b_ev": -1.646, "b_at_equilibrium": ">99"}
{"tautomer_a": "CCC=C(O)NCC(N)=O", "tautomer_b": "CCCC(=O)NCC(N)=O", "delta_h_a_to_b_ev": -1.109, "delta_g_a_to_b_ev": -1.091, "b_at_equilibrium": ">99"}